# Geometry (calculated, gas phase, Å, at the energy minimum)

25
C11H11BrO2
H -0.01 1.55 -1.89
H 0.97 0.61 -3.04
H 0.12 -1.49 -2.09
Br 2.59 2.01 2.71
H 0.82 1.99 0.34
C -2.16 -0.60 2.04
O 2.55 -0.35 -1.25
C 2.58 1.08 1.09
O 3.57 0.23 0.96
C -0.54 -1.44 0.46
C 1.65 0.49 -1.04
C -0.44 -0.58 -1.90
H -1.21 -0.49 -2.67
H -0.66 -2.07 2.51
H -2.57 0.83 -1.00
H -2.57 -0.59 3.04
H -3.53 0.86 1.28
H 0.30 -2.09 0.23
H 3.40 -0.19 0.05
C 0.53 0.61 -2.04
C -1.08 -1.43 1.74
C -2.15 0.20 -0.23
C 1.61 1.29 0.16
C -2.69 0.21 1.05
C -1.07 -0.63 -0.54

Structure: O=C(/C=C(\O)Br)CCc1ccccc1

12
C4H4BrClO2
C -0.33 -0.19 1.67
C 0.44 0.16 -2.05
C 0.23 0.04 0.47
H -0.20 0.15 -2.93
H -0.19 -0.18 3.55
O -1.52 -0.63 -1.01
C -0.41 -0.17 -0.83
H 1.23 0.44 0.49
H 1.24 -0.57 -2.16
O 0.36 0.03 2.79
Br -2.07 -0.83 1.95
Cl 1.21 1.76 -1.93

Structure: O=C(/C=C(/O)Br)CCl

19
C8H7BrO3
O -1.50 -1.07 -0.01
C -0.75 -2.53 1.50
O 1.75 0.69 -3.17
C -0.93 -0.36 1.01
H 0.04 -0.92 2.86
H 2.56 0.99 -3.60
H -0.10 0.30 -1.54
O 1.07 2.45 0.69
C -0.90 1.12 0.86
C 0.36 1.62 0.16
C 1.64 1.30 -1.97
Br 3.03 2.50 -1.59
C -0.46 -1.21 1.95
H -1.79 -3.08 -0.40
C 0.61 1.03 -1.17
H -0.93 1.60 1.83
H -1.77 1.44 0.28
H -0.53 -3.46 1.99
C -1.38 -2.39 0.31

Structure: O=C(/C=C(/O)Br)Cc1ccco1

18
C6H5F3O4
C -0.40 -1.23 1.34
O -0.79 -2.80 -0.51
H -0.36 -2.04 -1.00
F -0.42 2.75 0.14
C 0.50 0.05 -0.65
H 0.43 0.66 1.42
F 0.67 3.62 -1.50
H 1.89 1.67 -0.30
C 1.12 1.38 -1.02
O -1.38 -3.32 1.56
C 0.19 -0.15 0.75
C -0.90 -2.55 0.76
O 0.31 -0.77 -1.55
F -0.90 2.20 -1.89
C 0.11 2.49 -1.07
H 1.56 1.28 -2.01
H -1.03 -2.05 2.86
O -0.60 -1.19 2.65

Structure: O=C(/C=C(/O)C(=O)O)CC(F)(F)F